# Bonds broken and formed (computed, gas phase, 298.15 K, bond dissociation enthalpies in kJ/mol, machine-learned potential, ±2 kJ/mol)

OCc1cccc(-c2ccccc2)c1 + ammonia (N) → Nc1cccc(-c2ccccc2)c1 + methanol (CO): ΔH 22.7 kJ/mol
  broken: C-C in OCc1cccc(-c2ccccc2)c1 411.3, N-H in ammonia (N) 448.6
  formed: C-N in Nc1cccc(-c2ccccc2)c1 435.6, C-H in methanol (CO) 401.6

Oc1cccc(C(F)(F)F)c1 + water (O) → OC(F)(F)F + phenol (Oc1ccccc1): ΔH 7.5 kJ/mol
  broken: C-C in Oc1cccc(C(F)(F)F)c1 461.9, O-H in water (O) 496.4
  formed: C-O in OC(F)(F)F 479.6, C-H in phenol (Oc1ccccc1) 471.2

Oc1cccc(Cl)c1 + hydrogen peroxide (OO) → Oc1ccc(O)c(Cl)c1 + water (O): ΔH -279.6 kJ/mol
  broken: C-H in Oc1cccc(Cl)c1 483.2, O-O in hydrogen peroxide (OO) 209.5
  formed: C-O in Oc1ccc(O)c(Cl)c1 475.9, H-O in water (O) 496.4

Sc1cccc(Cc2ccccc2)c1 + hydrogen sulfide (S) → thiophenol (Sc1ccccc1) + Cc1cccc(S)c1: ΔH 18.2 kJ/mol
  broken: C-C in Sc1cccc(Cc2ccccc2)c1 379.3, S-H in hydrogen sulfide (S) 380.5
  formed: C-S in thiophenol (Sc1ccccc1) 366.4, C-H in Cc1cccc(S)c1 375.2

C#Cc1ccc(C(=O)OC)cc1 + chloromethane (CCl) → COC(=O)c1ccc(C)cc1 + chloroacetylene (C#CCl): ΔH 41.7 kJ/mol
  broken: C-C in C#Cc1ccc(C(=O)OC)cc1 584.3, C-Cl in chloromethane (CCl) 349.7
  formed: C-C in COC(=O)c1ccc(C)cc1 433.7, C-Cl in chloroacetylene (C#CCl) 458.6